# Electron affinities of radicals, computed (gas phase, 298.15 K, machine-learned potential, ±0.4 kcal/mol)

| radical | anion | electron affinity (kcal/mol) |
| --- | --- | --- |
| CCCSCC[NH] | CCCSCC[NH-] | 23.3 |